Relaxed molecules: computed positions (Å); atoms in no particular order

{"atoms": ["C", "C", "F", "H", "F", "H", "C", "H", "N", "B", "O", "H", "C", "O", "F", "H"],
 "positions": [[-0.27, 1.273, -0.153], [0.156, 0.081, 0.296], [-0.679, -3.244, -1.861], [-0.823, 1.301, -1.087], [-0.668, -4.283, 0.019], [0.712, -0.01, 1.22], [-0.108, -1.15, -0.432], [0.849, 3.37, 2.228], [0.318, -2.268, 0.015], [0.011, 2.607, 0.605], [-0.44, 3.758, 0.031], [-0.255, 4.564, 0.515], [0.028, -3.434, -0.734], [0.685, 2.535, 1.788], [1.165, -4.029, -1.088], [-0.677, -1.073, -1.358]]}

Bonds of each atom but hydrogen, with their lengths:
C1: C2 1.343, H4 1.086, B10 1.560
C2: C1 1.343, H6 1.082, C7 1.454
F3: C13 1.344
F5: C13 1.331
C7: C2 1.454, N9 1.277, H16 1.090
N9: C7 1.277, C13 1.416
B10: C1 1.560, O11 1.363, O14 1.363
O11: B10 1.363, H12 0.958
C13: F3 1.344, F5 1.331, N9 1.416, F15 1.331
O14: H8 0.958, B10 1.363
F15: C13 1.331

Double bonds: C1=C2, C7=N9

SMILES: OB(O)/C=C/C=N/C(F)(F)F

Atoms in the order of the SMILES: O14, B10, O11, C1, C2, C7, N9, C13, F5, F3, F15

{"atoms": ["C", "H", "C", "H", "H", "C", "O", "H", "H", "S", "H", "H", "H", "C", "H", "O", "C", "C", "H", "C", "H", "C", "H"],
 "positions": [[0.236, -1.429, 0.671], [-0.14, 1.656, -4.4], [0.757, 0.814, 4.235], [0.179, 0.163, -5.326], [-1.541, 1.744, -2.162], [0.386, -0.62, 1.86], [1.1, -0.56, 4.166], [1.184, -2.203, 3.023], [0.098, 0.42, 1.835], [-1.215, -0.256, -3.475], [1.047, 0.453, -3.788], [0.557, -2.462, 0.762], [1.338, 1.391, 3.514], [-0.742, 0.298, -0.814], [-0.785, 1.003, 0.007], [-2.465, 0.11, -4.181], [-1.152, 0.743, -2.013], [0.116, 0.6, -4.331], [-0.287, -1.758, -1.327], [-0.251, -1.034, -0.525], [0.997, 1.135, 5.242], [0.888, -1.163, 2.983], [-0.306, 0.956, 4.043]]}

Bonds of each atom but hydrogen, with their lengths:
C1: C6 1.446, H12 1.086, C20 1.350
C3: O7 1.418, H13 1.091, H21 1.084, H23 1.089
C6: C1 1.446, H9 1.079, C22 1.345
O7: C3 1.418, C22 1.345
S10: O16 1.482, C17 1.772, C18 1.799
C14: H15 1.083, C17 1.343, C20 1.449
O16: S10 1.482
C17: H5 1.084, S10 1.772, C14 1.343
C18: H2 1.089, H4 1.089, S10 1.799, H11 1.088
C20: C1 1.350, C14 1.449, H19 1.081
C22: C6 1.345, O7 1.345, H8 1.082

Double bonds: C1=C20, C6=C22, S10=O16, C14=C17

SMILES: CO/C=C/C=C\C=C/[S@](C)=O

Atoms in the order of the SMILES: C3, O7, C22, C6, C1, C20, C14, C17, S10, C18, O16